# Conformers (calculated, isolated molecules, atoms numbered as in the SMILES, hydrogens last, ±0.1 kcal/mol)

## CS[C@@H]1O[C@H]1F

| conformer | shape | energy above the lowest (kcal/mol) |
| --- | --- | --- |
| 1 | C1-S2-C3-O4 -79° | 0.00 |
| 2 | C1-S2-C3-O4 176° | 2.05 |

## C=C[C@@H](CC(C)=O)OC(=O)C[C@@H]1CO1

| conformer | shape | energy above the lowest (kcal/mol) |
| --- | --- | --- |
| 1 | C1-C2-C3-C4 127°; C2-C3-C4-C5 -177°; C3-C4-C5-C6 -167°; C2-C3-O8-C9 94°; C3-O8-C9-O10 -6° | 0.00 |
| 2 | C1-C2-C3-C4 -118°; C2-C3-C4-C5 -70°; C3-C4-C5-C6 179°; C2-C3-O8-C9 158°; C3-O8-C9-O10 2° | 0.09 |
| 3 | C1-C2-C3-C4 107°; C2-C3-C4-C5 -75°; C3-C4-C5-C6 166°; C2-C3-O8-C9 160°; C3-O8-C9-O10 0° | 0.29 |
| 4 | C1-C2-C3-C4 117°; C2-C3-C4-C5 176°; C3-C4-C5-C6 86°; C2-C3-O8-C9 148°; C3-O8-C9-O10 -5° | 0.36 |
| 5 | C1-C2-C3-C4 105°; C2-C3-C4-C5 -74°; C3-C4-C5-C6 165°; C2-C3-O8-C9 160°; C3-O8-C9-O10 1° | 0.54 |

## C=C[C@@H](CC(C)=O)OC(=O)C[C@H]1CO1

| conformer | shape | energy above the lowest (kcal/mol) |
| --- | --- | --- |
| 1 | C1-C2-C3-C4 -116°; C2-C3-C4-C5 -71°; C3-C4-C5-C6 180°; C2-C3-O8-C9 158°; C3-O8-C9-O10 -4° | 0.00 |
| 2 | C1-C2-C3-C4 128°; C2-C3-C4-C5 -175°; C3-C4-C5-C6 -166°; C2-C3-O8-C9 89°; C3-O8-C9-O10 -2° | 0.16 |
| 3 | C1-C2-C3-C4 128°; C2-C3-C4-C5 -175°; C3-C4-C5-C6 -164°; C2-C3-O8-C9 89°; C3-O8-C9-O10 -3° | 0.39 |
| 4 | C1-C2-C3-C4 3°; C2-C3-C4-C5 -175°; C3-C4-C5-C6 -162°; C2-C3-O8-C9 84°; C3-O8-C9-O10 -6° | 0.75 |
| 5 | C1-C2-C3-C4 106°; C2-C3-C4-C5 -74°; C3-C4-C5-C6 165°; C2-C3-O8-C9 159°; C3-O8-C9-O10 1° | 0.89 |

## COCSC(=O)CC(N)=O

| conformer | shape | energy above the lowest (kcal/mol) |
| --- | --- | --- |
| 1 | C1-O2-C3-S4 -73°; O2-C3-S4-C5 101°; C3-S4-C5-O6 -1°; S4-C5-C7-C8 130°; C5-C7-C8-N9 42°; hydrogen bond N9-H···O6 2.07 Å | 0.00 |
| 2 | C1-O2-C3-S4 72°; O2-C3-S4-C5 -101°; C3-S4-C5-O6 -1°; S4-C5-C7-C8 130°; C5-C7-C8-N9 43°; hydrogen bond N9-H···O6 2.06 Å | 0.01 |
| 3 | C1-O2-C3-S4 -178°; O2-C3-S4-C5 -177°; C3-S4-C5-O6 -1°; S4-C5-C7-C8 129°; C5-C7-C8-N9 45°; hydrogen bond N9-H···O6 2.07 Å | 4.03 |

## C[S@@](=O)[C@@H](CC(C)(C)C)C(=O)O

| conformer | shape | energy above the lowest (kcal/mol) |
| --- | --- | --- |
| 1 | C1-S2-C4-C5 -179°; S2-C4-C5-C6 -175°; C4-C5-C6-C7 166°; S2-C4-C10-O11 131°; C4-C10-O12-H28 15°; hydrogen bond O12-H···O3 1.75 Å | 0.00 |
| 2 | C1-S2-C4-C5 -179°; S2-C4-C5-C6 -96°; C4-C5-C6-C7 57°; S2-C4-C10-O11 138°; C4-C10-O12-H28 12°; hydrogen bond O12-H···O3 1.71 Å | 0.92 |
| 3 | C1-S2-C4-C5 -56°; S2-C4-C5-C6 -150°; C4-C5-C6-C7 65°; S2-C4-C10-O11 -88°; C4-C10-O12-H28 -177° | 1.63 |
| 4 | C1-S2-C4-C5 74°; S2-C4-C5-C6 -137°; C4-C5-C6-C7 -55°; S2-C4-C10-O11 -133°; C4-C10-O12-H28 -17°; hydrogen bond O12-H···O3 1.73 Å | 2.14 |
| 5 | C1-S2-C4-C5 -61°; S2-C4-C5-C6 -148°; C4-C5-C6-C7 66°; S2-C4-C10-O11 80°; C4-C10-O12-H28 179° | 3.49 |

## CC/C=C/[C@@H](C=O)CCl

| conformer | shape | energy above the lowest (kcal/mol) |
| --- | --- | --- |
| 1 | C1-C2-C3-C4 -116°; C3-C4-C5-C6 113°; C4-C5-C6-O7 117°; C4-C5-C8-Cl9 66° | 0.00 |
| 2 | C1-C2-C3-C4 1°; C3-C4-C5-C6 111°; C4-C5-C6-O7 117°; C4-C5-C8-Cl9 66° | 0.08 |
| 3 | C1-C2-C3-C4 120°; C3-C4-C5-C6 -29°; C4-C5-C6-O7 103°; C4-C5-C8-Cl9 166° | 0.80 |
| 4 | C1-C2-C3-C4 1°; C3-C4-C5-C6 111°; C4-C5-C6-O7 147°; C4-C5-C8-Cl9 -56° | 1.01 |
| 5 | C1-C2-C3-C4 120°; C3-C4-C5-C6 111°; C4-C5-C6-O7 148°; C4-C5-C8-Cl9 -56° | 1.01 |